Conformers (computed, isolated molecules, atoms numbered as in the SMILES, hydrogens last, ±0.4 kJ/mol):

C#CC(=O)/C=C\[C@@H](O)c1ccc(OC)cc1

conformer: shape, energy above the lowest (kJ/mol)
1: C2-C3-C5-C6 161°; C5-C6-C7-O8 75°; C6-C7-O8-H21 -72°; C6-C7-C9-C10 -114°; C11-C12-O13-C14 0°; hydrogen bond O8-H···O4 2.02 Å, 0.0
2: C2-C3-C5-C6 -168°; C5-C6-C7-O8 145°; C6-C7-O8-H21 174°; C6-C7-C9-C10 104°; C11-C12-O13-C14 -1°, 0.5
3: C2-C3-C5-C6 -170°; C5-C6-C7-O8 147°; C6-C7-O8-H21 173°; C6-C7-C9-C10 108°; C11-C12-O13-C14 0°, 0.5
4: C2-C3-C5-C6 -166°; C5-C6-C7-O8 143°; C6-C7-O8-H21 173°; C6-C7-C9-C10 103°; C11-C12-O13-C14 180°, 1.2
5: C2-C3-C5-C6 -169°; C5-C6-C7-O8 145°; C6-C7-O8-H21 173°; C6-C7-C9-C10 105°; C11-C12-O13-C14 179°, 1.2

C=CCOCc1ccc([N+](=O)[O-])cc1

1: C1-C2-C3-O4 123°; C2-C3-O4-C5 -67°; C3-O4-C5-C6 -67°; O4-C5-C6-C7 137°; C8-C9-N10-O11 0°, 0.0
2: C1-C2-C3-O4 2°; C2-C3-O4-C5 -176°; C3-O4-C5-C6 73°; O4-C5-C6-C7 -151°; C8-C9-N10-O11 180°, 1.8
3: C1-C2-C3-O4 125°; C2-C3-O4-C5 179°; C3-O4-C5-C6 71°; O4-C5-C6-C7 37°; C8-C9-N10-O11 0°, 2.6
4: C1-C2-C3-O4 -3°; C2-C3-O4-C5 178°; C3-O4-C5-C6 177°; O4-C5-C6-C7 168°; C8-C9-N10-O11 -178°, 2.8
5: C1-C2-C3-O4 8°; C2-C3-O4-C5 82°; C3-O4-C5-C6 -169°; O4-C5-C6-C7 12°; C8-C9-N10-O11 3°, 3.6